A relaxed molecule, calculated positions (Å). Atoms in the order of the SMILES, hydrogens last

# C=C/C=C(\O)C(=O)C(C)C

atom x y z
C1 1.128 2.112 -3.099
C2 1.109 0.851 -2.643
C3 0.466 0.472 -1.405
C4 0.469 -0.786 -0.919
O5 1.079 -1.797 -1.572
C6 -0.166 -1.204 0.356
O7 -0.077 -2.387 0.653
C8 -0.844 -0.203 1.263
C9 0.225 0.493 2.111
C10 -1.875 -0.893 2.144
H11 0.652 2.912 -2.548
H12 1.618 2.367 -4.026
H13 1.592 0.062 -3.206
H14 -0.034 1.241 -0.835
H15 0.929 -2.579 -1.016
H16 -1.340 0.543 0.642
H17 0.962 1.005 1.494
H18 -0.242 1.223 2.770
H19 0.745 -0.239 2.729
H20 -1.394 -1.631 2.784
H21 -2.373 -0.158 2.774
H22 -2.627 -1.408 1.549

C3=C4 Z: C2 and O5 on the same side